# Calculated reaction enthalpies from bond strengths (gas phase, 298.15 K, bond dissociation enthalpies in kJ/mol, machine-learned potential, ±2 kJ/mol)

NCOc1ccco1 + Cl (hydrogen chloride) -> NCOc1ccc(Cl)o1 + [H][H] (hydrogen); broken C-H in NCOc1ccco1 505.1, Cl-H in Cl (hydrogen chloride) 431.1; formed C-Cl in NCOc1ccc(Cl)o1 424.7, H-H in [H][H] (hydrogen) 435.4; ΔH 936.2 - 860.1 = 76.1 kJ/mol